## Calculated isomers (gas phase, 298.15 K)

### C11H16BrN3O4S (±4 kJ/mol)

| isomer | relative enthalpy (kJ/mol) |
| --- | --- |
| CC(=O)NS(=O)(=O)c1nocc1N(C)[C@H]1CC[C@H](Br)C1 | 0 |
| CS(=O)(=O)[C@H]1C[C@]2(Br)[N@@](CO)[C@]2(OCc2cn[nH]c2)C1 | 37 |

### C6H13NO2S (±0.8 kJ/mol)

| isomer | relative enthalpy (kJ/mol) |
| --- | --- |
| CO/C(CS)=N/CCCO | 0 |
| CO/C(CS)=N\CCCO | 14 |

### C10H12O2 (±0.9 kJ/mol)

| isomer | relative enthalpy (kJ/mol) |
| --- | --- |
| O/C=C\c1cccc(CCO)c1 | 0 |
| O/C=C/c1cccc(CCO)c1 | 3 |

### C13H14O2 (±1 kJ/mol)

| isomer | relative enthalpy (kJ/mol) |
| --- | --- |
| CC(=O)CC(=O)/C=C/Cc1ccccc1 | 0 |
| CC(=O)CC(=O)/C=C\Cc1ccccc1 | 11 |

### C6H9NO2 (±0.8 kJ/mol)

| isomer | relative enthalpy (kJ/mol) |
| --- | --- |
| N#CCO/C=C/CCO | 0 |
| N#CCO/C=C\CCO | 5 |

### C11H14F2 (±2 kJ/mol)

| isomer | relative enthalpy (kJ/mol) |
| --- | --- |
| CC(C)[C@H](c1ccccc1)C(F)F | 0 |
| FCC[C@H](CF)Cc1ccccc1 | 37 |
| C#C[C@]12CCCC[C@@]1(C(F)F)CC2 | 220 |
| C=C[C@H](C#CC)C[C@H](C=C)C(F)F | 284 |

### C4H9NOS (±0.7 kJ/mol)

| isomer | relative enthalpy (kJ/mol) |
| --- | --- |
| C[C@H]1CSO[C@@H]1N | 0 |
| C[C@H]1CSO[C@H]1N | 4 |

### C11H15BrO (±2 kJ/mol)

| isomer | relative enthalpy (kJ/mol) |
| --- | --- |
| Br[C@H](CCc1ccco1)C1CCC1 | 0 |
| Br[C@H](CCC1CCC1)c1ccco1 | 17 |